**Proton affinities (computed, isolated molecules, 298.15 K, from a machine-learned potential, ±0.6 kcal/mol)**

**CSc1ccc2cc[nH]c2c1**

{"ion_formed": "C[SH+]c1ccc2cc[nH]c2c1", "atom": "S", "proton_affinity_kcal_per_mol": 208.6}

**O=[N+]([O-])c1ccc2nc(CO)[nH]c2c1**

{"ion_formed": "O=[N+]([O-])c1ccc2[nH+]c(CO)[nH]c2c1", "atom": "N", "proton_affinity_kcal_per_mol": 220.7}